**Reaction enthalpies from bond strengths (computed, gas phase, 298.15 K, bond dissociation enthalpies in kJ/mol, from a machine-learned potential, ±2 kJ/mol)**

CCC1CC(C)C(=O)O1 + CCl (chloromethane) → C (methane) + CC1CC(C(C)Cl)OC1=O
Broken: H-C in CCC1CC(C)C(=O)O1 417.9, C-Cl in CCl (chloromethane) 349.7
Formed: H-C in C (methane) 438.0, C-Cl in CC1CC(C(C)Cl)OC1=O 357.1
ΔH = 767.6 - 795.1 = -27.5 kJ/mol

CCC1CC(C2CC2)C(=O)O1 + OO (hydrogen peroxide) → O (water) + CC(O)C1CC(C2CC2)C(=O)O1
Broken: H-C in CCC1CC(C2CC2)C(=O)O1 418.0, O-O in OO (hydrogen peroxide) 209.5
Formed: H-O in O (water) 496.4, C-O in CC(O)C1CC(C2CC2)C(=O)O1 407.3
ΔH = 627.5 - 903.7 = -276.2 kJ/mol

CCC1CC(C=O)C(=O)O1 + O (water) → O=CC1CC(CO)OC1=O + C (methane)
Broken: C-C in CCC1CC(C=O)C(=O)O1 382.4, O-H in O (water) 496.4
Formed: C-O in O=CC1CC(CO)OC1=O 403.0, C-H in C (methane) 438.0
ΔH = 878.8 - 841.0 = 37.8 kJ/mol

CCC1CC(CO)OC1=O + F (hydrogen fluoride) → CCF + O=C1CCC(CO)O1
Broken: C-C in CCC1CC(CO)OC1=O 352.4, F-H in F (hydrogen fluoride) 570.3
Formed: C-F in CCF 473.2, C-H in O=C1CCC(CO)O1 396.8
ΔH = 922.7 - 870.0 = 52.7 kJ/mol